# Proton affinities, calculated (isolated molecules, 298.15 K, ±2 kJ/mol)

## CC(C)C1CC(C#N)OC1=O

| ion formed | atom | proton affinity (kJ/mol) |
| --- | --- | --- |
| CC(C)C1CC(C#N)OC1=[OH+] | O | 808 |
| CC(C)C1CC(C#[NH+])OC1=O | N | 763 |

## C1CC2OCCC2O1

| ion formed | atom | proton affinity (kJ/mol) |
| --- | --- | --- |
| C1CC2[OH+]CCC2O1 | O | 827 |

## C=CSC(C=C)C(=O)OC

| ion formed | atom | proton affinity (kJ/mol) |
| --- | --- | --- |
| C=CSC(C=C)C(=[OH+])OC | O | 851 |
| C=C[SH+]C(C=C)C(=O)OC | S | 841 |
| C=CSC(C=C)C(=O)[OH+]C | O | 772 |

## CC(=O)N(C)c1noc(N(C)C)n1

| ion formed | atom | proton affinity (kJ/mol) |
| --- | --- | --- |
| CC(=O)N(C)c1nc(N(C)C)o[nH+]1 | N | 954 |
| CC(=O)N(C)c1noc(N(C)C)[nH+]1 | N | 952 |
| CC(=[OH+])N(C)c1noc(N(C)C)n1 | O | 942 |
| CC(=O)N(C)c1noc([NH+](C)C)n1 | N | 831 |

## O=CCOCc1cccs1

| ion formed | atom | proton affinity (kJ/mol) |
| --- | --- | --- |
| O=CC[OH+]Cc1cccs1 | O | 833 |
| [OH+]=CCOCc1cccs1 | O | 827 |

## COCC=CC=Cc1ccc(OC)cc1

| ion formed | atom | proton affinity (kJ/mol) |
| --- | --- | --- |
| COc1ccc(C=CC=CC[OH+]C)cc1 | O | 851 |
| COCC=CC=Cc1ccc([OH+]C)cc1 | O | 793 |

## O=C(OCCl)c1cccc(C2CC2)c1

| ion formed | atom | proton affinity (kJ/mol) |
| --- | --- | --- |
| [OH+]=C(OCCl)c1cccc(C2CC2)c1 | O | 840 |